A distorted molecule: calculated positions (Å), displacements from the relaxed shape (Å), forces (eV/Å, ±0.009) and work on the way back, half of force times distance (eV); atoms in the order of the SMILES, hydrogens last

CP(C)(=O)C/C=C\CBr

{"atoms": ["C", "P", "C", "O", "C", "C", "C", "C", "Br", "H", "H", "H", "H", "H", "H", "H", "H", "H", "H", "H", "H"],
 "positions": [[-1.022, -1.014, -1.744], [-0.813, -0.813, 0.043], [-0.987, -2.348, 0.86], [-1.684, 0.234, 0.529], [0.959, -0.308, 0.202], [1.27, 0.826, -0.573], [1.101, 2.14, -0.301], [0.38, 2.487, 1.051], [1.769, 3.321, 2.241], [-2.123, -1.467, -1.937], [-0.786, -0.216, -2.331], [-0.402, -1.867, -2.152], [-2.044, -2.787, 0.706], [-0.743, -2.288, 1.872], [-0.284, -3.2, 0.391], [1.09, -0.114, 1.309], [1.489, -1.192, -0.142], [1.847, 0.677, -1.62], [1.379, 2.948, -0.849], [-0.129, 1.732, 1.503], [-0.277, 3.299, 0.755]],
 "displacements": [[0.038, 0.086, -0.01], [0.007, -0.026, 0.022], [-0.017, 0.048, 0.046], [0.038, -0.008, -0.049], [0.019, 0.054, 0.009], [-0.045, -0.024, 0.035], [0.014, 0.023, -0.052], [-0.031, -0.05, 0.048], [0.037, 0.027, -0.005], [-0.034, -0.047, -0.044], [0.11, -0.043, -0.049], [-0.022, 0.0, -0.051], [-0.054, -0.033, 0.012], [0.024, -0.003, -0.007], [-0.006, -0.079, 0.004], [-0.017, 0.089, 0.048], [-0.053, 0.028, -0.033], [0.048, 0.007, -0.061], [-0.047, 0.037, 0.052], [-0.045, 0.003, -0.022], [0.024, -0.038, -0.078]],
 "forces": [[-2.133, -5.577, 0.618], [1.388, 1.013, -1.817], [-0.354, -4.171, -2.773], [-1.463, 1.333, 1.079], [-1.3, -2.346, 2.381], [2.701, 3.413, -4.92], [-2.097, -3.568, 4.407], [2.615, 2.927, -3.437], [-0.688, -0.446, -0.265], [2.266, 1.555, 0.408], [0.189, 2.521, -1.195], [-0.287, 0.749, 0.614], [1.533, 0.973, 0.417], [0.187, 0.245, 1.654], [-1.323, 1.975, 0.92], [0.1, -0.464, -1.076], [0.521, 0.003, 0.354], [-1.45, -0.087, 2.363], [0.917, 1.831, -1.777], [-1.074, -1.995, 1.377], [-0.247, 0.116, 0.671]],
 "work": [[0.283], [0.028], [0.161], [0.06], [0.065], [0.188], [0.17], [0.196], [0.018], [0.084], [0.015], [0.013], [0.055], [0.004], [0.072], [0.047], [0.02], [0.107], [0.034], [-0.006], [0.031]]}

Sum of the work: 1.645 eV. Energy above the relaxed shape: 1.698 eV